## Reaction energies, computed (isolated molecules, 298.15 K, ±0.02 eV)

reaction,ΔH (eV),Gibbs energy of reaction (eV)
O=CC1C=CC=C1 + C=C (ethylene) ⇌ O=CC1C2C=CC1CC2,-1.081,-0.472
O=CC1C=CC=C1 + Br (hydrogen bromide) ⇌ O=CC1C=CC(Br)C1,-0.579,-0.116
O=CC1C=CC=C1 + O (water) ⇌ O=CC1C=CC(O)C1,-0.308,0.211
O=CC1C=CC=C1 + C (methane) ⇌ C=O (formaldehyde) + CC1C=CC=C1,0.461,0.423
O=CC1C=CC=C1 + [H][H] (hydrogen) ⇌ OCC1C=CC=C1,-0.718,-0.334
O=CC1C=CC=C1 + CO (methanol) ⇌ COC(O)C1C=CC=C1,-0.519,0.046
O=CC1C=CC=C1 + Cl (hydrogen chloride) ⇌ O=CC1C=CC(Cl)C1,-0.468,-0.009
O=CC1C=CC=C1 + BrBr (bromine) ⇌ O=CC1C=CC(Br)C1Br,-1.020,-0.523